## Geometry, computed (gas phase, Å, at the energy minimum)

### C=C[C@]1(N)N[C@@H](Cl)C[C@H]1/N=N/c1cc2cnccc2o1, C13H14ClN5O

Rotational constants (GHz): 0.750, 0.123, 0.117

34
C13H14ClN5O
C 0.4962 -0.3551 -4.9572
C 0.3931 2.1212 2.2796
H 1.0862 -2.9599 2.5321
N 0.5330 0.5045 3.9620
C -1.4721 -0.1899 -3.6098
O -1.8800 0.0222 -2.3368
C 0.8806 1.8512 3.7076
H -0.6274 -3.5607 2.9042
C 0.5056 -0.2635 2.7267
H -1.2802 0.7505 2.0054
H 1.3979 0.2062 -2.0099
C -0.3609 -1.4798 2.9025
C -0.7328 0.1933 -1.6068
H 1.5700 -0.3379 -5.0932
N -0.9829 0.4280 -0.2547
H -3.3490 -0.4513 -4.6635
H 2.4584 0.1644 2.3207
H 1.8252 -0.9885 1.3542
N -0.2418 -0.5772 -6.0368
H 1.0154 0.0541 4.7259
H -2.1341 -0.7895 -6.8171
Cl 2.7064 2.1946 3.8227
N 0.0653 0.5427 0.4189
H 1.2241 2.4057 1.6391
H 0.4901 2.5260 4.4595
C 0.0563 -2.7359 2.7672
C -0.0790 -0.1520 -3.6983
C -0.2058 0.7859 1.8234
N 1.8439 -0.6399 2.3047
H -1.3915 -1.2673 3.1609
H -0.3444 2.9197 2.2542
C 0.3896 0.1020 -2.3675
C -2.2719 -0.4189 -4.7152
C -1.5834 -0.6052 -5.9048

### NC[C@H](NC(=O)c1ccccc1)C(N)=O, C10H13N3O2

Rotational constants (GHz): 1.222, 0.329, 0.282

28
C10H13N3O2
H 2.0950 2.1602 2.1280
H 1.9886 1.1331 3.3936
C -0.5373 -2.9377 -2.7844
N -0.6027 3.1196 -0.7423
O -1.8603 0.5549 -0.8858
H -1.2683 2.4251 -1.0541
H 1.3655 -4.1302 -0.2462
C -0.4521 1.7315 1.2334
C 0.7379 -3.4525 -0.8069
C 0.2862 -3.8055 -2.0737
H -0.3112 0.9338 3.2032
H 0.5701 -4.7557 -2.5032
H 0.7153 -1.9796 0.7419
O 0.9216 3.6811 0.8410
C 0.1850 1.7048 2.6143
N 1.5987 1.3543 2.4888
H 0.7616 0.0925 0.8215
C -0.4439 -1.3550 -0.9672
H 0.0138 2.6713 3.0922
H -1.5382 1.7963 1.3139
C 0.0377 2.9460 0.4299
H -0.8924 -3.2119 -3.7674
H -0.2824 3.8471 -1.3550
H -1.5546 -1.0356 -2.7585
N -0.1278 0.4900 0.5602
C -0.9061 -1.7194 -2.2306
C -0.8757 -0.0285 -0.4327
C 0.3759 -2.2298 -0.2541